# Reaction thermochemistry, calculated (gas phase, 298.15 K, ±0.02 to 0.05 eV)

reaction	heat of reaction (eV)	ΔG (eV)	log10 K
C=C=CCC1CC1 + ClCl (chlorine) → C=C=CCC1(Cl)CC1 + Cl (hydrogen chloride)	-1.314	-1.281	21.7
C=C=CCC1CC1 + [H][H] (hydrogen) → C=C=CCCCC	-1.564	-1.234	20.9
COc1nc(P(C)C)ncc1COc1cccc(F)c1 + O[N+](=O)[O-] (nitric acid) → COc1nc(P(C)C)nc([N+](=O)[O-])c1COc1cccc(F)c1 + O (water)	-1.100	-1.020	17.2
COc1nc(P(C)C)ncc1COc1cccc(F)c1 + C (methane) → COc1cccc(F)c1 + COc1nc(P(C)C)ncc1C	0.137	-0.001	0.0
OCc1cocc1C1CC1 + ClCl (chlorine) → OC(Cl)c1cocc1C1CC1 + Cl (hydrogen chloride)	-1.444	-1.393	23.5
OCc1cocc1C1CC1 + C (methane) → CO (methanol) + Cc1cocc1C1CC1	0.216	0.124	-2.1
CN(C)COC(=N)CC(F)F + C (methane) → CC(=N)OCN(C)C + CC(F)F	0.009	-0.097	1.6
CN(C)COC(=N)CC(F)F + C (methane) → CCC(=N)OCN(C)C + FCF	0.356	0.270	-4.6
CC(O)=Cc1ccco1 + C=CC=C (1,3-butadiene) → CC1(O)CC=CCC1c1ccco1	-1.380	-0.725	12.2
CC(O)=Cc1ccco1 + ClCl (chlorine) → OC(=Cc1ccco1)CCl + Cl (hydrogen chloride)	-1.103	-1.083	18.3
CC(S)CCC(C)(C)C + ClCl (chlorine) → CC(S)CCC(C)(C)CCl + Cl (hydrogen chloride)	-1.255	-1.218	20.6
CC(S)CCC(C)(C)C + C (methane) → CC(C)(C)C (neopentane) + CCC(C)S	0.063	0.028	-0.5